Distorted molecules: calculated positions (Å) and forces (eV/Å, ±0.009); atoms in the order of the SMILES, hydrogens last

**C=CO[C@H](/C=C\C=O)CC#N**

Energy above the relaxed shape: 1.110 eV

atom x y z Fx Fy Fz
C1 -1.621 2.350 0.388 0.600 0.462 0.673
C2 -0.315 2.432 0.723 -2.151 -4.003 -2.261
O3 0.582 1.413 0.569 1.201 -0.140 0.571
C4 0.211 0.105 0.145 -5.867 2.604 -0.207
C5 1.112 -0.850 0.674 3.986 1.321 -0.193
C6 0.891 -2.128 0.809 0.407 -3.530 2.077
C7 -0.424 -2.821 0.784 -0.645 -0.138 -1.609
O8 -1.387 -2.396 0.152 0.542 -0.079 0.702
C9 -0.074 0.146 -1.390 1.969 -3.573 0.230
C10 1.241 0.211 -2.043 3.651 1.456 -2.345
N11 2.313 0.384 -2.556 -3.870 -0.853 1.922
H12 -2.149 3.272 0.512 -0.450 0.250 0.006
H13 -2.202 1.474 0.099 0.509 0.237 0.109
H14 0.208 3.276 0.913 1.126 2.584 0.880
H15 -0.877 -0.084 0.531 1.818 0.029 -0.186
H16 2.185 -0.445 0.846 -1.918 -0.760 -0.240
H17 1.711 -2.779 1.230 -0.862 0.834 -0.611
H18 -0.518 -3.848 1.228 0.384 0.809 0.132
H19 -0.502 -0.864 -1.710 0.231 1.378 0.611
H20 -0.721 0.923 -1.666 -0.660 1.114 -0.259

**O=C1N[C@H](CCO)[C@@H]1Cc1ccccc1**

Energy above the relaxed shape: 7.979 eV

atom x y z Fx Fy Fz
O1 2.508 1.430 -2.774 -1.583 0.726 0.021
C2 1.922 1.414 -1.677 -4.357 -3.166 -16.723
N3 2.422 1.408 -0.646 12.433 1.722 18.411
C4 1.377 1.112 0.215 -2.819 -1.345 0.544
C5 1.466 -0.226 0.864 -2.233 1.258 5.349
C6 2.186 0.075 2.154 4.209 -4.809 0.936
O7 3.623 0.410 1.823 -1.236 0.235 0.368
C8 0.601 0.860 -1.047 -2.719 10.018 -1.877
C9 -0.142 -0.216 -1.492 4.006 -4.294 -7.108
C10 -1.348 -0.551 -0.998 -5.951 3.366 1.162
C11 -2.453 0.352 -1.080 3.613 -0.353 -1.211
C12 -3.581 0.204 -0.473 -5.657 -4.887 5.026
C13 -3.979 -1.008 0.409 9.072 0.111 -3.172
C14 -2.711 -1.867 0.463 -7.097 0.664 1.202
C15 -1.600 -1.578 -0.256 2.713 -6.477 2.836
H16 3.429 1.459 -0.150 -2.509 0.294 -2.495
H17 1.059 1.992 0.855 0.193 -1.423 -0.398
H18 0.362 -0.496 1.369 2.555 0.300 -2.003
H19 1.964 -1.038 0.375 -0.140 -0.182 -0.634
H20 1.825 0.799 2.816 -1.007 1.213 0.504
H21 2.353 -0.936 2.765 -0.885 1.979 -0.965
H22 4.105 0.375 2.664 -0.236 0.085 -0.546
H23 -0.161 1.924 -1.220 1.715 -2.737 0.593
H24 0.482 -1.127 -1.504 0.146 -0.041 0.518
H25 -0.278 -0.250 -2.683 0.508 1.083 2.002
H26 -2.316 1.207 -1.644 0.256 1.718 -1.136
H27 -4.435 0.768 -0.443 -1.336 2.498 -0.990
H28 -4.801 -1.401 0.907 -1.700 0.316 0.552
H29 -2.928 -2.816 0.997 1.043 0.570 -0.379
H30 -0.795 -2.404 -0.118 -0.993 1.552 -0.387